Computed reaction thermochemistry (isolated molecules, 298.15 K, from a machine-learned potential, ±0.6 kcal/mol)

{"reaction": "CNC(Cl)OC1(N)CN1 + Cl ⇌ CNCOC1(N)CN1 + ClCl", "type": "reverse of the chlorination of a saturated carbon", "delta_h_kcal_per_mol": 35.8}
{"reaction": "NC1(OCNCCl)CN1 + Cl ⇌ CNCOC1(N)CN1 + ClCl", "type": "reverse of the chlorination of a saturated carbon", "delta_h_kcal_per_mol": 30.8}
{"reaction": "CC + CCCC=CCO ⇌ CC(C)CC=CCO + C", "type": "reverse of the exchange of groups with methane", "delta_h_kcal_per_mol": -4.5}
{"reaction": "CC(C)CC=CC=O + [H][H] ⇌ CC(C)CC=CCO", "type": "reverse of the loss of hydrogen from the alcohol", "delta_h_kcal_per_mol": -13.2}
{"reaction": "CC(C)CCC(Cl)CO ⇌ CC(C)CC=CCO + Cl", "type": "reverse of the addition of hydrogen chloride to the C=C bond", "delta_h_kcal_per_mol": 16.6}
{"reaction": "CC(C)CC(Br)CCO ⇌ CC(C)CC=CCO + Br", "type": "reverse of the addition of hydrogen bromide to the C=C bond", "delta_h_kcal_per_mol": 17.8}
{"reaction": "CCCCN ⇌ NCC1CC1 + [H][H]", "type": "reverse of the opening of the three-membered ring with hydrogen", "delta_h_kcal_per_mol": 35.7}
{"reaction": "CC1CC1 + CN ⇌ NCC1CC1 + C", "type": "reverse of the exchange of groups with methane", "delta_h_kcal_per_mol": -4.9}
{"reaction": "CC(C)CN ⇌ NCC1CC1 + [H][H]", "type": "reverse of the opening of the three-membered ring with hydrogen", "delta_h_kcal_per_mol": 37.4}
{"reaction": "NC(Cl)C1CC1 + Cl ⇌ NCC1CC1 + ClCl", "type": "reverse of the chlorination of a saturated carbon", "delta_h_kcal_per_mol": 35.9}
{"reaction": "NC1CC(=O)OC1=O + [H][H] ⇌ NC1CC(O)OC1=O", "type": "reverse of the loss of hydrogen from the alcohol", "delta_h_kcal_per_mol": -10.3}
{"reaction": "NC1C=COC1=O + O ⇌ NC1CC(O)OC1=O", "type": "reverse of the loss of water", "delta_h_kcal_per_mol": -18.8}
{"reaction": "NC1CC(O)(Cl)OC1=O + Cl ⇌ NC1CC(O)OC1=O + ClCl", "type": "reverse of the chlorination of a saturated carbon", "delta_h_kcal_per_mol": 31.4}
{"reaction": "NC1C(=O)OC(O)C1Cl + Cl ⇌ NC1CC(O)OC1=O + ClCl", "type": "reverse of the chlorination of a saturated carbon", "delta_h_kcal_per_mol": 27.6}
{"reaction": "ClC1ONC2CCCCC21 + Cl ⇌ C1CCC2NOCC2C1 + ClCl", "type": "reverse of the chlorination of a saturated carbon", "delta_h_kcal_per_mol": 33.8}
{"reaction": "ClC1CCC2CONC2C1 + Cl ⇌ C1CCC2NOCC2C1 + ClCl", "type": "reverse of the chlorination of a saturated carbon", "delta_h_kcal_per_mol": 32.7}
{"reaction": "COC(=O)CC(C)CCO ⇌ C=CC(C)CC(=O)OC + O", "type": "reverse of the addition of water to the C=C bond", "delta_h_kcal_per_mol": 10.8}
{"reaction": "COC(=O)CC(C)C(Br)CBr ⇌ C=CC(C)CC(=O)OC + BrBr", "type": "reverse of the addition of bromine to the C=C bond", "delta_h_kcal_per_mol": 29.5}
{"reaction": "CCC(C)CC(=O)OC ⇌ C=CC(C)CC(=O)OC + [H][H]", "type": "reverse of the hydrogenation of the C=C bond", "delta_h_kcal_per_mol": 30.0}
{"reaction": "COC(=O)CC(C)CCBr ⇌ C=CC(C)CC(=O)OC + Br", "type": "reverse of the addition of hydrogen bromide to the C=C bond", "delta_h_kcal_per_mol": 17.3}